Calculated proton affinities of CC(C)CC(=N)O (gas phase, 298.15 K, ±0.4 kcal/mol)

{"ion_formed": "CC(C)CC(=[NH2+])O", "atom": "N", "proton_affinity_kcal_per_mol": 223.8}
{"ion_formed": "CC(C)CC(=N)[OH2+]", "atom": "O", "proton_affinity_kcal_per_mol": 179.6}